Reaction enthalpies from bond strengths, calculated (gas phase, 298.15 K, bond dissociation enthalpies in kcal/mol, machine-learned potential, ±0.5 kcal/mol)

NC(=O)C1=NCCO1 + water, O -> hydroxylamine, NO + O=CC1=NCCO1; broken N-C in NC(=O)C1=NCCO1 104.4, O-H in water, O 118.6; formed N-O in hydroxylamine, NO 63.6, C-H in O=CC1=NCCO1 93.5; ΔH 223.0 - 157.1 = 65.9 kcal/mol